Conformers, computed (gas phase, atoms numbered as in the SMILES, hydrogens last, from a machine-learned potential, ±0.4 kJ/mol):

CN(C)[C@@H]1CCC[C@@H]1C(=O)O:

conformer,shape,energy above the lowest (kJ/mol)
1,C1-N2-C4-C5 -50°; C7-C8-C9-O10 37°; C8-C9-O11-H26 7°; hydrogen bond O11-H···N2 1.71 Å,0.00
2,C1-N2-C4-C5 -54°; C7-C8-C9-O10 -36°; C8-C9-O11-H26 178°,8.09
3,C1-N2-C4-C5 -80°; C7-C8-C9-O10 64°; C8-C9-O11-H26 3°; hydrogen bond O11-H···N2 1.70 Å,14.18
4,C1-N2-C4-C5 -78°; C7-C8-C9-O10 -16°; C8-C9-O11-H26 176°,16.95

CN(C)[C@@H]1CCC[C@H]1C(=O)O:

conformer,shape,energy above the lowest (kJ/mol)
1,C1-N2-C4-C5 46°; C7-C8-C9-O10 -15°; C8-C9-O11-H26 -7°; hydrogen bond O11-H···N2 1.84 Å,0.00
2,C1-N2-C4-C5 -177°; C7-C8-C9-O10 80°; C8-C9-O11-H26 177°,4.64
3,C1-N2-C4-C5 -165°; C7-C8-C9-O10 10°; C8-C9-O11-H26 -178°,9.07

COCCSC(C)=O:

conformer,shape,energy above the lowest (kJ/mol)
1,C1-O2-C3-C4 -175°; O2-C3-C4-S5 68°; C3-C4-S5-C6 83°; C4-S5-C6-C7 -178°,0.00
2,C1-O2-C3-C4 -177°; O2-C3-C4-S5 -177°; C3-C4-S5-C6 -82°; C4-S5-C6-C7 -179°,0.87
3,C1-O2-C3-C4 -176°; O2-C3-C4-S5 68°; C3-C4-S5-C6 85°; C4-S5-C6-C7 180°,0.97
4,C1-O2-C3-C4 -82°; O2-C3-C4-S5 178°; C3-C4-S5-C6 -81°; C4-S5-C6-C7 176°,1.96
5,C1-O2-C3-C4 79°; O2-C3-C4-S5 -179°; C3-C4-S5-C6 -83°; C4-S5-C6-C7 -180°,6.14

C#C[C@@H]1N[C@@H]1c1ccco1:

conformer,shape,energy above the lowest (kJ/mol)
1,N4-C5-C6-C7 164°,0.00
2,N4-C5-C6-C7 7°,1.97
3,N4-C5-C6-C7 1°,2.94
4,N4-C5-C6-C7 -98°,9.99

C#C[C@@H]1N[C@H]1c1ccco1:

conformer,shape,energy above the lowest (kJ/mol)
1,N4-C5-C6-C7 -3°,0.00
2,N4-C5-C6-C7 -145°,0.81
3,N4-C5-C6-C7 89°,5.36

CP(C)CO:

conformer,shape,energy above the lowest (kJ/mol)
1,C1-P2-C4-O5 -51°; P2-C4-O5-H14 -180°,0.00
2,C1-P2-C4-O5 -50°; P2-C4-O5-H14 -68°,0.14
3,C1-P2-C4-O5 75°; P2-C4-O5-H14 56°,0.87
4,C1-P2-C4-O5 72°; P2-C4-O5-H14 179°,6.30